Calculated enthalpies of homolysis of CC(=O)NCNCN (isolated molecules, 298.15 K, some bonds left out, machine-learned potential, ±0.5 kcal/mol):

| bond | radicals formed | enthalpy of homolysis (kcal/mol) |
| --- | --- | --- |
| C-N | [CH2]NC(C)=O + [NH]CN | 79.3 |
| C-N | CC(=O)NC[NH] + [CH2]N | 80.1 |
| C-C | [CH3] (methyl radical) + NCNCN[C]=O | 87.5 |
| C-N | CC([NH])=O + [CH2]NCN | 91.8 |
| C-H | CC(=O)NCN[CH]N + [H] (hydrogen atom) | 92.4 |
| C-H | CC(=O)N[CH]NCN + [H] (hydrogen atom) | 93.4 |
| N-H | CC(=O)NC[N]CN + [H] (hydrogen atom) | 97.4 |
| C-H | [CH2]C(=O)NCNCN + [H] (hydrogen atom) | 98.1 |
| C-N | C[C]=O (acetyl radical) + [NH]CNCN | 98.2 |
| N-H | CC(=O)NCNC[NH] + [H] (hydrogen atom) | 100.1 |
| N-H | CC(=O)[N]CNCN + [H] (hydrogen atom) | 107.5 |